Bond lengths and angles (calculated, isolated molecules, atoms numbered as in the SMILES, hydrogens last)

CC[C@@H](Cl)c1ccco1:

| bond | length (Å) |
| --- | --- |
| C1-C2 | 1.523 |
| C2-C3 | 1.521 |
| C3-Cl4 | 1.809 |
| C3-C5 | 1.478 |
| C5:C6 | 1.357 |
| C6:C7 | 1.432 |
| C7:C8 | 1.355 |
| C8:O9 | 1.359 |
| O9:C5 | 1.361 |

| angle | value (degrees) |
| --- | --- |
| C1-C2-C3 | 111.6 |
| C2-C3-Cl4 | 109.0 |
| C2-C3-C5 | 113.6 |
| Cl4-C3-C5 | 110.0 |
| C3-C5-C6 | 132.5 |
| C3-C5-O9 | 117.2 |
| C6-C5-O9 | 110.3 |
| C5-C6-C7 | 106.3 |
| C6-C7-C8 | 105.9 |
| C7-C8-O9 | 110.7 |
| C8-O9-C5 | 106.8 |

CS(=O)(=O)[C@@H]1CCC[C@@H](C(N)=O)N1:

| bond | length (Å) |
| --- | --- |
| C1-S2 | 1.765 |
| S2=O3 | 1.433 |
| S2=O4 | 1.438 |
| S2-C5 | 1.790 |
| C5-C6 | 1.525 |
| C6-C7 | 1.526 |
| C7-C8 | 1.524 |
| C8-C9 | 1.526 |
| C9-C10 | 1.533 |
| C10-N11 | 1.356 |
| C10=O12 | 1.215 |
| C9-N13 | 1.470 |
| N13-C5 | 1.458 |

| angle | value (degrees) |
| --- | --- |
| C1-S2-O3 | 108.4 |
| C1-S2-O4 | 108.0 |
| C1-S2-C5 | 104.1 |
| O3-S2-O4 | 120.2 |
| O3-S2-C5 | 107.9 |
| O4-S2-C5 | 107.1 |
| S2-C5-C6 | 109.4 |
| S2-C5-N13 | 107.5 |
| C6-C5-N13 | 114.7 |
| C5-C6-C7 | 108.5 |
| C6-C7-C8 | 110.6 |
| C7-C8-C9 | 111.2 |
| C8-C9-C10 | 111.3 |
| C8-C9-N13 | 114.0 |